# Computed reaction enthalpies from bond strengths (gas phase, 298.15 K, bond dissociation enthalpies in kcal/mol, ±0.5 kcal/mol)

C=CCC=CCCl + Br -> ClCBr + C=CCC=C: ΔH 11.1 kcal/mol
  broken: C-C in C=CCC=CCCl 99.7, Br-H in Br 87.2
  formed: C-Br in ClCBr 64.6, C-H in C=CCC=C 111.2

C=CC=C(F)C(=O)CF + OO -> C=CC=C(F)C(=O)O + OCF: ΔH -78.2 kcal/mol
  broken: C-C in C=CC=C(F)C(=O)CF 83.0, O-O in OO 50.1
  formed: C-O in C=CC=C(F)C(=O)O 108.2, C-O in OCF 103.1